Conformers of C#CC[C@H](N)C(=O)NC[S@](C)=O (computed, gas phase, atoms numbered as in the SMILES, hydrogens last, from a machine-learned potential, ±0.4 kJ/mol)

conformer: shape | energy above the lowest (kJ/mol)
- 1: C2-C3-C4-N5 54°; C3-C4-N5-H17 -37°; C3-C4-C6-O7 -43°; C4-C6-N8-C9 176°; C6-N8-C9-S10 -104° | 0.0
- 2: C2-C3-C4-N5 -60°; C3-C4-N5-H17 -46°; C3-C4-C6-O7 -36°; C4-C6-N8-C9 175°; C6-N8-C9-S10 -104° | 0.9
- 3: C2-C3-C4-N5 56°; C3-C4-N5-H17 -37°; C3-C4-C6-O7 -43°; C4-C6-N8-C9 180°; C6-N8-C9-S10 101°; hydrogen bond N8-H···N5 2.12 Å | 2.8
- 4: C2-C3-C4-N5 -62°; C3-C4-N5-H17 161°; C3-C4-C6-O7 -74°; C4-C6-N8-C9 -170°; C6-N8-C9-S10 91° | 5.5